Calculated heats of reaction (isolated molecules, 298.15 K, ±3 kJ/mol):

| reaction | ΔH (kJ/mol) |
| --- | --- |
| COC(CC(=O)O)=NCC(F)(F)F + methanol, CO = COC(=O)CC(=NCC(F)(F)F)OC + water, O | -21 |
| FCCOC=CC(F)F + hydrogen bromide, Br = FCCOCC(Br)C(F)F | -51 |